Computed electron affinities of radicals (gas phase, 298.15 K, ±0.5 kcal/mol):

radical: anion, electron affinity (kcal/mol)
C[C](CC=O)C(N)=O: C[C-](CC=O)C(N)=O, 41.2
CC([CH]C=O)C1CCC1: CC([CH-]C=O)C1CCC1, 41.6
CC([CH]C=O)CC1CC1: CC([CH-]C=O)CC1CC1, 42.1
CC([CH]C=O)C(C)(C)C: CC([CH-]C=O)C(C)(C)C, 43.1
CC([CH]C=O)C1CO1: CC([CH-]C=O)C1CO1, 48.1
CC([CH]C(=O)O)CC=O: CC([CH-]C(=O)O)CC=O, 48.3
CC([CH]C=O)C(F)(F)F: CC([CH-]C=O)C(F)(F)F, 52.0
CC([CH]C=O)B(O)O: CC([CH-]C=O)B(O)O, 54.7
CC([CH]C=O)C(N)=O: CC([CH-]C=O)C(N)=O, 56.8
CC(CC=O)C([NH])=O: CC(CC=O)C([NH-])=O, 72.3
CC(CC=O)B([O])O: CC(CC=O)B([O-])O, 76.0
CC(CC=O)CC([O])=O: CC(CC=O)CC(=O)[O-], 84.6